**Tautomers, calculated (isolated molecules, 298.15 K, machine-learned potential, ±0.017 eV)**

tautomer A	tautomer B	ΔH (A to B) (eV)	ΔG (A to B) (eV)	B at equilibrium (%)
NC(=O)c1cocc1N	N=C(O)c1cocc1N	0.564	0.572	<1
NCc1cocc1O	NCC1=COCC1=O	-0.087	-0.126	>99